# Computed conformers of CCCC(=O)CC(F)F (isolated molecules, atoms numbered as in the SMILES, hydrogens last, ±0.4 kJ/mol)

| conformer | shape | ΔE (kJ/mol) |
| --- | --- | --- |
| 1 | C1-C2-C3-C4 71°; C2-C3-C4-O5 15°; C3-C4-C6-C7 -150°; C4-C6-C7-F8 71° | 0.0 |
| 2 | C1-C2-C3-C4 71°; C2-C3-C4-O5 7°; C3-C4-C6-C7 113°; C4-C6-C7-F8 -65° | 0.6 |
| 3 | C1-C2-C3-C4 73°; C2-C3-C4-O5 5°; C3-C4-C6-C7 143°; C4-C6-C7-F8 175° | 0.8 |
| 4 | C1-C2-C3-C4 -65°; C2-C3-C4-O5 106°; C3-C4-C6-C7 134°; C4-C6-C7-F8 -68° | 2.3 |
| 5 | C1-C2-C3-C4 -62°; C2-C3-C4-O5 120°; C3-C4-C6-C7 -148°; C4-C6-C7-F8 71° | 3.5 |